Computed bond dissociation enthalpy by substituent (gas phase, 298.15 K, ±2 kJ/mol)

substituent	molecule	product	bond dissociation enthalpy (kJ/mol)
acetoxy	CC(=O)Oc1cccc2cc(S)[nH]c12	CC(=O)Oc1cccc2[c]c(S)[nH]c12 + [H]	504
vinyl	C=Cc1cccc2cc(S)[nH]c12	C=Cc1cccc2[c]c(S)[nH]c12 + [H]	504
hydroxymethyl	OCc1cccc2cc(S)[nH]c12	OCc1cccc2[c]c(S)[nH]c12 + [H]	504
methyl	Cc1cccc2cc(S)[nH]c12	Cc1cccc2[c]c(S)[nH]c12 + [H]	503
trifluoromethyl	FC(F)(F)c1cccc2cc(S)[nH]c12	FC(F)(F)c1cccc2[c]c(S)[nH]c12 + [H]	508